Bonds broken and formed, computed (isolated molecules, 298.15 K, bond dissociation enthalpies in kcal/mol, ±0.5 kcal/mol)

FC(F)(F)n1cccn1 + chlorine, ClCl → hydrogen chloride, Cl + FC(F)(F)n1ccc(Cl)n1: ΔH -26.7 kcal/mol
  broken: H-C in FC(F)(F)n1cccn1 117.9, Cl-Cl in chlorine, ClCl 57.8
  formed: H-Cl in hydrogen chloride, Cl 103.0, C-Cl in FC(F)(F)n1ccc(Cl)n1 99.4

CC(C)(C)CCCBr + chlorine, ClCl → ClCCBr + CC(C)(C)CCl: ΔH -23.2 kcal/mol
  broken: C-C in CC(C)(C)CCCBr 87.1, Cl-Cl in chlorine, ClCl 57.8
  formed: C-Cl in ClCCBr 82.0, C-Cl in CC(C)(C)CCl 86.1